Computed enthalpies of homolysis of FC1CCC(Br)CC1 (gas phase, 298.15 K, some bonds left out, from a machine-learned potential, ±1.9 kJ/mol):

| bond | radicals formed | enthalpy of homolysis (kJ/mol) |
| --- | --- | --- |
| C-Br | FC1CC[CH]CC1 + [Br] | 303.4 |
| C-H | FC1CC[C](Br)CC1 + [H] | 410.7 |
| C-H | F[C]1CCC(Br)CC1 + [H] | 414.2 |
| C-H | FC1[CH]CC(Br)CC1 + [H] | 422.1 |
| C-F | [F] + BrC1CC[CH]CC1 | 484.2 |